Isomers, computed (isolated molecules, 298.15 K):

C8H10F2O2 (±0.9 kJ/mol):

isomer	ΔH relative to the lowest isomer listed (kJ/mol)
C=CO[C@H](/C=C\[C@@H]1CO1)C(F)F	5.8
C=CO[C@H](/C=C\[C@H]1CO1)C(F)F	5.6
C=CO[C@H](/C=C/[C@H]1CO1)C(F)F	1.8
C=CO[C@H](/C=C/[C@@H]1CO1)C(F)F	0.0

C13H13FO (±3 kJ/mol):

isomer	ΔH relative to the lowest isomer listed (kJ/mol)
Cc1ccc([C@H](F)Cc2ccco2)cc1	0.0
CC(=O)C/C=C/C=C/c1ccc(F)cc1	41.2

C12H25NSi (±3 kJ/mol):

isomer	ΔH relative to the lowest isomer listed (kJ/mol)
C[Si](C)(C)N1CC[C@H]2CCCC[C@@H]2C1	0.0
C[Si](C)(C)C[C@H]1C[C@H]2CCC[C@@]2(N)C1	58.6

C8H12O (±1.7 kJ/mol):

isomer	ΔH relative to the lowest isomer listed (kJ/mol)
C#C[C@H]1CO[C@H](CC)C1	69.6
C=CC[C@H](C=C)OC=C	88.5
C=CCCC(=O)CC=C	0.0

C16H20S (±1.1 kJ/mol):

isomer	ΔH relative to the lowest isomer listed (kJ/mol)
C=C[C@H](S/C=C/Cc1ccccc1)C1CCC1	0.7
C=C[C@H](S/C=C\Cc1ccccc1)C1CCC1	0.0

C7H13OPS (±0.8 kJ/mol):

isomer	ΔH relative to the lowest isomer listed (kJ/mol)
CS[C@H](C=O)/C=C/P(C)C	0.8
CS[C@H](C=O)/C=C\P(C)C	0.0